**Calculated reaction enthalpies from bond strengths (gas phase, 298.15 K, bond dissociation enthalpies in kJ/mol, ±2 kJ/mol)**

COC1CC(C=O)C(=O)O1 + Br (hydrogen bromide) → CBr (bromomethane) + O=CC1CC(O)OC1=O; broken C-O in COC1CC(C=O)C(=O)O1 361.2, Br-H in Br (hydrogen bromide) 364.7; formed C-Br in CBr (bromomethane) 293.5, O-H in O=CC1CC(O)OC1=O 451.7; ΔH 725.9 - 745.2 = -19.3 kJ/mol

COC1CC(CO)C(=O)O1 + N (ammonia) → CON + O=C1OCCC1CO; broken O-C in COC1CC(CO)C(=O)O1 387.6, N-H in N (ammonia) 448.6; formed O-N in CON 231.3, C-H in O=C1OCCC1CO 408.7; ΔH 836.2 - 640.0 = 196.2 kJ/mol

COC1CC(CO)OC1=O + OO (hydrogen peroxide) → O=C1OC(CO)CC1O + COO (methyl hydroperoxide); broken C-O in COC1CC(CO)OC1=O 331.6, O-O in OO (hydrogen peroxide) 209.5; formed C-O in O=C1OC(CO)CC1O 373.7, O-O in COO (methyl hydroperoxide) 184.3; ΔH 541.1 - 558.0 = -16.9 kJ/mol

COC1CC(N)C(=O)O1 + CCl (chloromethane) → C (methane) + COC1OC(=O)C(N)C1Cl; broken H-C in COC1CC(N)C(=O)O1 426.8, C-Cl in CCl (chloromethane) 349.7; formed H-C in C (methane) 438.0, C-Cl in COC1OC(=O)C(N)C1Cl 355.1; ΔH 776.5 - 793.1 = -16.6 kJ/mol